**Conformers of CCC1(C(F)F)CCCCC1 (computed, isolated molecules, atoms numbered as in the SMILES, hydrogens last, ±0.1 kcal/mol)**

conformer: shape | relative energy (kcal/mol)
1: C1-C2-C3-C4 60°; C2-C3-C4-F5 176°; C2 on C3 axial; C4 on C3 equatorial | 0.00
2: C1-C2-C3-C4 180°; C2-C3-C4-F5 59°; C2 on C3 equatorial; C4 on C3 axial | 0.70
3: C1-C2-C3-C4 62°; C2-C3-C4-F5 48°; C2 on C3 equatorial; C4 on C3 axial | 0.78
4: C1-C2-C3-C4 176°; C2-C3-C4-F5 63°; C2 on C3 equatorial; C4 on C3 axial | 1.99
5: C1-C2-C3-C4 65°; C2-C3-C4-F5 169°; C2 on C3 equatorial; C4 on C3 axial | 2.04